Computed vibrations (gas phase, harmonic)

**CC(C)(C/C=N/O)c1noc(CO/C=N\O)n1, C9H14N4O4**

Harmonic vibrations (cm^-1): 37, 52, 68, 88, 94, 120, 145, 150, 183, 191, 218, 239, 256, 274, 292, 303, 325, 352, 365, 374, 378, 452, 496, 515, 572, 584, 616, 625, 702, 746, 771, 816, 856, 887, 898, 923, 947, 953, 966, 970, 990, 1008, 1020, 1040, 1043, 1084, 1090, 1164, 1194, 1205, 1241, 1267, 1282, 1302, 1350, 1352, 1372, 1390, 1403, 1412, 1422, 1427, 1472, 1492, 1497, 1498, 1505, 1507, 1514, 1558, 1635, 1699, 1735, 3036, 3043, 3047, 3084, 3110, 3115, 3122, 3124, 3126, 3132, 3161, 3203, 3672, 3845
Zero-point energy: 154.1 kcal/mol
Entropy at 298.15 K (vibrations below 60 cm^-1 counted as 60): 548.6 J/(mol K)
Rotational constants (GHz): 0.741, 0.349, 0.274

**CC(C)(C/C=N\O)c1noc(CO/C=N/O)n1, C9H14N4O4**

Harmonic vibrations (cm^-1): 22, 27, 31, 56, 78, 86, 133, 144, 168, 192, 206, 238, 243, 277, 302, 310, 327, 338, 364, 378, 384, 402, 428, 462, 490, 563, 618, 671, 685, 707, 781, 840, 854, 906, 921, 929, 942, 952, 965, 967, 977, 998, 1013, 1035, 1044, 1066, 1081, 1183, 1196, 1237, 1246, 1254, 1290, 1301, 1324, 1340, 1355, 1382, 1394, 1401, 1415, 1429, 1445, 1480, 1490, 1497, 1501, 1506, 1517, 1560, 1648, 1704, 1707, 3036, 3045, 3061, 3072, 3115, 3124, 3126, 3127, 3135, 3135, 3196, 3198, 3848, 3857
Zero-point energy: 153.6 kcal/mol
Entropy at 298.15 K (vibrations below 60 cm^-1 counted as 60): 565.3 J/(mol K)
Rotational constants (GHz): 1.237, 0.165, 0.160

**CC(C)(C/C=N\O)c1noc(CO/C=N\O)n1, C9H14N4O4**

Harmonic vibrations (cm^-1): 36, 43, 62, 71, 78, 108, 127, 146, 189, 209, 221, 234, 246, 279, 299, 319, 335, 370, 376, 393, 421, 462, 500, 551, 570, 594, 623, 676, 697, 749, 771, 820, 853, 886, 901, 921, 929, 934, 944, 966, 989, 996, 1009, 1027, 1043, 1076, 1089, 1163, 1194, 1199, 1232, 1279, 1290, 1321, 1348, 1359, 1365, 1390, 1405, 1408, 1420, 1427, 1433, 1480, 1494, 1496, 1497, 1505, 1515, 1553, 1634, 1707, 1733, 3038, 3042, 3046, 3080, 3112, 3120, 3123, 3133, 3134, 3161, 3179, 3189, 3747, 3842
Zero-point energy: 154.3 kcal/mol
Entropy at 298.15 K (vibrations below 60 cm^-1 counted as 60): 550.9 J/(mol K)
Rotational constants (GHz): 0.792, 0.342, 0.282

**CC(C)(C/C=N\O)n1ccc(S)n1, C8H13N3OS**

Harmonic vibrations (cm^-1): 33, 38, 62, 112, 140, 148, 182, 231, 245, 275, 298, 316, 331, 348, 379, 404, 463, 464, 515, 586, 615, 648, 678, 688, 756, 839, 858, 906, 912, 923, 932, 950, 962, 989, 1001, 1038, 1072, 1087, 1167, 1198, 1218, 1252, 1254, 1325, 1334, 1356, 1380, 1392, 1398, 1410, 1429, 1477, 1480, 1492, 1497, 1506, 1522, 1545, 1711, 2717, 3042, 3047, 3076, 3121, 3128, 3136, 3138, 3142, 3178, 3270, 3290, 3844
Zero-point energy: 131.4 kcal/mol
Entropy at 298.15 K (vibrations below 60 cm^-1 counted as 60): 488.0 J/(mol K)
Rotational constants (GHz): 1.247, 0.398, 0.366